Geometry, calculated (gas phase, Å, at the energy minimum)

CC(C)(C)c1ccnnn1, C7H11N3:

Rotational constants (GHz): 2.684, 1.001, 0.866

21
CC(C)(C)c1ccnnn1 C7H11N3
H -2.67 -2.52 -1.47
C 0.11 1.45 1.33
C 0.50 0.59 0.12
H -0.69 1.76 -1.28
H 0.22 0.89 2.25
H 0.62 0.82 -2.04
N -1.86 -2.90 0.37
H 2.26 -0.47 -0.59
H 0.76 2.33 1.37
H 2.09 -0.45 1.17
N -0.31 -1.42 1.21
C -1.25 -0.99 -0.91
C 0.34 1.40 -1.16
C 1.95 0.14 0.26
H 0.99 2.27 -1.11
H 2.60 1.01 0.31
C -1.97 -2.15 -0.73
H -1.35 -0.41 -1.81
H -0.92 1.79 1.25
C -0.39 -0.64 0.11
N -1.03 -2.51 1.33

C/C(=C\N)C1CCC1, C7H13N:

Rotational constants (GHz): 3.953, 1.242, 1.023

21
C/C(=C\N)C1CCC1 C7H13N
H -0.69 0.90 -2.20
N 0.49 3.02 0.50
H 1.06 3.49 1.18
C -1.04 -1.49 -0.45
H 1.11 -1.26 -0.53
C -0.81 -2.39 0.78
H -1.90 -0.83 -0.30
H -1.68 -2.70 1.36
H 0.52 1.29 1.66
C 0.31 1.08 -1.80
H -0.51 -0.60 1.98
C 0.49 1.63 0.64
C 0.09 -1.28 1.37
C 0.27 -0.74 -0.06
H 1.00 0.47 -2.38
H -1.09 -1.95 -1.43
H 0.55 2.13 -2.00
H 0.71 3.35 -0.43
H -0.23 -3.27 0.52
H 0.98 -1.57 1.93
C 0.37 0.72 -0.35

CSCC(=O)[C@H](O)C(=O)O, C5H8O4S:

Rotational constants (GHz): 2.131, 0.683, 0.586

18
CSCC(=O)[C@H](O)C(=O)O C5H8O4S
H 1.74 -0.35 0.00
O -0.84 1.31 0.38
H 2.17 2.20 -1.62
C 1.49 0.50 -1.93
H -1.39 -0.19 2.34
C -0.27 0.38 -0.15
O 1.22 -0.44 -2.62
C 1.23 0.52 -0.42
H -1.54 -1.79 3.11
S -0.64 -2.02 0.95
C -1.68 -1.23 2.18
O 1.70 1.71 0.15
H -2.00 -0.77 -0.61
H 0.92 2.14 0.52
O 2.04 1.62 -2.39
H -2.73 -1.27 1.89
H -0.48 -1.39 -1.33
C -0.94 -0.92 -0.46

CS(=O)(=O)CC(=O)C[C@H](O)[C@@H]1CO1, C7H12O5S:

Rotational constants (GHz): 1.276, 0.504, 0.447

25
CS(=O)(=O)CC(=O)C[C@H](O)[C@@H]1CO1 C7H12O5S
H 0.28 -1.31 -2.65
C -1.89 1.36 -1.28
H -1.96 2.43 -1.46
S -0.54 0.80 -2.25
O 0.66 -1.61 2.29
H 2.42 -0.90 1.63
H -1.69 1.17 -0.23
C 1.19 -1.30 -0.07
H 1.52 1.32 0.80
O -1.17 -1.62 0.18
O 0.67 1.34 -1.70
H 0.60 2.26 2.95
C -0.25 -1.32 -0.54
H 1.55 -2.33 -0.13
O -0.40 0.94 1.61
C -0.52 -0.97 -1.99
C 0.99 0.66 1.49
H 1.79 -0.69 -0.74
C 0.46 1.21 2.73
O -0.85 1.01 -3.64
H -0.25 -1.67 1.97
C 1.36 -0.81 1.37
H 0.31 0.54 3.57
H -2.80 0.86 -1.61
H -1.48 -1.36 -2.30

C=CC(C=C)O/C=C/c1ccc(OC)cc1, C14H16O2:

Rotational constants (GHz): 1.614, 0.184, 0.168

32
C=CC(C=C)O/C=C/c1ccc(OC)cc1 C14H16O2
H -1.29 1.83 -2.10
H 2.33 -3.39 0.48
C 0.00 -0.90 0.55
O 0.94 -4.42 2.59
C 1.17 2.56 -2.67
H -1.75 4.10 -3.08
C -0.77 -1.39 1.62
O -1.37 2.53 -0.16
H -3.30 5.39 -1.73
H -1.03 -2.93 3.10
H -1.33 1.31 1.43
H 0.80 3.80 -1.01
C 0.69 -3.29 1.88
C -2.74 4.58 -1.30
C 2.06 -5.19 2.19
C 1.11 -1.66 0.16
C 0.41 3.06 -1.71
H 0.78 1.82 -3.37
H 2.99 -4.61 2.30
C -1.89 3.87 -2.03
C 1.46 -2.84 0.81
H -2.89 4.36 -0.25
C -1.05 2.73 -1.53
H -1.66 -0.86 1.92
C -0.31 0.34 -0.16
C -0.43 -2.56 2.28
H 1.72 -1.31 -0.66
H 1.97 -5.53 1.16
H 2.20 2.86 -2.80
H 0.09 0.44 -1.16
C -0.99 1.35 0.40
H 2.09 -6.04 2.86